**Geometry, calculated (isolated molecules, Å, at the energy minimum)**

40
C13H20N4O2S
C -2.494 1.632 -2.059
H 0.388 0.175 -1.700
O -1.296 1.932 -1.357
H -2.431 -1.803 -2.489
N -1.386 2.173 2.303
H -3.302 2.295 -1.727
C -1.003 -1.276 -1.004
H -0.793 -0.320 1.827
C -1.902 -0.896 -2.191
S 5.032 -2.556 2.433
C 3.252 -1.821 0.965
H 0.830 1.456 0.186
C -2.963 0.184 -1.966
H 3.856 -2.806 -0.923
H 5.922 -3.744 0.483
C 1.473 -1.195 -0.605
C 5.125 -3.107 0.829
H -1.512 2.910 2.984
H -2.269 1.877 -3.096
O 1.872 -1.861 -1.545
C -1.396 2.710 0.945
N -0.009 0.307 1.676
N 3.646 -1.699 2.220
H -1.609 -1.369 -0.097
H -2.329 3.246 0.775
H -3.735 0.080 -2.733
H -0.562 3.397 0.744
H -0.173 1.087 3.598
C 0.209 -0.350 -0.761
C -1.292 1.529 -0.006
N 2.091 -1.147 0.609
H 0.741 2.065 2.433
H -0.611 -2.271 -1.214
H -1.266 -0.623 -3.037
H -2.134 0.868 0.207
H 1.598 -0.650 1.351
C 4.066 -2.623 0.114
C -0.154 1.442 2.570
C -0.008 0.756 0.275
H -3.472 -0.003 -1.018
SMILES: O=C(Nc1ccsn1)[C@H]1CCCCO[C@@H]2CNCN[C@H]21

40
C13H20N4O2S
N 0.398 3.264 -1.247
H 0.848 1.669 0.888
O 2.029 0.799 -1.150
N -0.107 1.646 0.542
H -0.041 -1.905 -1.568
C -2.554 -0.389 2.890
H -0.295 3.715 0.660
H 3.049 0.630 -2.945
C 0.691 0.820 -1.626
C -0.964 -1.256 1.230
H -0.638 2.149 -2.662
C -0.407 2.933 -0.087
H 2.649 -1.830 -0.125
H 0.241 -2.849 -0.139
H 1.020 -0.578 0.930
C -0.195 0.537 -0.420
H 3.464 -1.844 -2.599
H 3.891 0.159 -1.466
H 1.065 2.411 -3.027
H -2.870 -2.580 2.971
H 1.829 -1.440 -3.036
C 0.162 -0.789 0.282
C 2.044 -2.095 -0.997
N -1.551 -0.250 1.940
C -3.141 -1.607 3.339
C 2.561 -1.351 -2.230
C -4.083 -1.331 4.289
H 1.357 3.409 -0.956
H -4.706 -2.028 4.826
S -4.167 0.346 4.540
H -1.217 0.696 1.751
C 0.554 -1.942 -0.650
H -1.454 2.906 -0.398
C 2.937 0.106 -1.989
O -1.275 -2.427 1.348
H 0.539 0.053 -2.388
N -3.005 0.723 3.441
C 0.364 2.186 -2.224
H -1.235 0.493 -0.765
H 2.216 -3.158 -1.173
SMILES: O=C(Nc1ccsn1)[C@H]1CCCCO[C@@H]2CNCN[C@@H]21

23
C7H6F2N6OS
C 0.676 0.777 -1.063
N -0.351 -1.273 0.896
S -0.620 -2.671 1.724
H -2.040 2.672 1.584
C 0.532 -1.521 -0.050
C 0.770 -4.991 0.882
N 0.992 -0.583 -0.929
F 0.356 -5.411 2.102
H 1.828 -5.209 0.765
N 1.038 -2.789 -0.173
C 0.478 -3.528 0.742
H 1.657 -0.906 -1.611
H -0.603 0.622 0.510
H -0.966 5.631 -0.924
O 1.212 1.422 -1.942
N -0.222 1.259 -0.176
C -0.289 3.628 -1.006
N -0.977 4.702 -0.549
H 0.370 3.662 -1.851
F 0.076 -5.685 -0.045
C -1.539 3.153 0.761
C -0.637 2.593 -0.165
N -1.741 4.443 0.518
SMILES: O=C(Nc1cn[nH]c1)Nc1nsc(C(F)F)n1

21
C8H7N5O
N -1.159 3.673 1.348
N 1.201 -3.973 -1.477
H 2.889 -1.178 -0.606
C 2.051 -1.827 -0.810
C -0.336 2.764 0.775
C -0.259 -2.264 -0.998
C -1.058 1.589 0.754
H 3.196 -3.586 -1.320
C 0.543 0.053 -0.246
H -3.148 1.259 1.508
N -2.353 3.180 1.698
N -0.681 0.332 0.269
O 1.430 0.883 -0.348
H 0.656 2.993 0.438
H -1.330 -0.422 0.405
C 0.758 -1.363 -0.680
N -0.046 -3.521 -1.383
C -2.301 1.903 1.338
H -0.963 4.640 1.524
H -1.304 -1.983 -0.980
C 2.214 -3.150 -1.208
SMILES: O=C(Nc1cn[nH]c1)c1ccnnc1

22
C7H5F3N6O
N -1.556 4.563 0.367
C -2.342 2.454 0.201
C 0.504 -1.001 -0.071
N 1.685 -2.773 -0.221
F 2.943 -4.208 -1.439
H 0.481 4.102 0.345
C 0.395 -2.358 -0.197
F 2.948 -4.415 0.692
N -2.634 3.773 0.299
C -0.585 -0.003 0.007
N -0.138 1.268 0.125
C 2.206 -4.101 -0.351
C -0.528 3.725 0.311
C -0.964 2.390 0.206
N 1.829 -0.667 -0.028
H -0.449 -3.016 -0.265
O -1.759 -0.331 -0.037
H 0.861 1.399 0.145
N 2.547 -1.735 -0.118
F 1.188 -4.944 -0.432
H -3.544 4.191 0.322
H -3.087 1.685 0.138
SMILES: O=C(Nc1cn[nH]c1)c1cn(C(F)(F)F)nn1

37
C15H13ClFN3O4
H -1.405 0.164 -3.776
C -0.887 -2.274 3.289
C 0.037 1.353 -1.901
H -2.051 -3.266 4.742
C 1.424 0.653 0.658
H -0.112 2.531 -7.111
H 1.362 3.830 -5.612
F 2.391 -3.579 4.328
H -1.500 0.697 -6.203
C 0.351 -3.100 3.288
H 1.449 3.310 -3.213
H 0.111 -4.163 3.232
C -0.857 1.264 -5.545
O 0.694 1.747 0.359
C -1.230 -1.145 2.571
N -0.443 -0.453 1.634
O 2.380 0.274 0.047
N -1.978 -2.553 4.039
C 0.018 1.699 -3.342
O 1.487 -0.294 2.862
O -0.590 0.416 -1.449
C -2.545 -0.829 2.964
C 0.799 2.735 -3.858
H 0.945 -2.841 2.413
Cl 0.451 -3.474 5.985
C 1.236 -2.877 4.495
C -0.075 2.298 -6.056
H -0.851 -0.170 0.753
C 0.871 2.222 -0.964
H 0.513 3.249 -0.979
H 1.474 -1.831 4.653
C -0.810 0.963 -4.193
C 0.833 -0.068 1.866
H 1.921 2.193 -1.252
C 0.753 3.031 -5.214
N -2.995 -1.696 3.862
H -3.168 -0.018 2.629
SMILES: O=C(Nc1cn[nH]c1C[C@H](F)Cl)C(=O)OCC(=O)c1ccccc1